Conformers, calculated (gas phase, atoms numbered as in the SMILES, hydrogens last, ±0.1 kcal/mol)

**CO/C=N\OC(=O)CC(F)(F)F**

conformer	shape	ΔE (kcal/mol)
1	C1-O2-C3-N4 -179°; C3-N4-O5-C6 175°; N4-O5-C6-O7 -3°; O5-C6-C8-C9 172°; C6-C8-C9-F10 -178°	0.00
2	C1-O2-C3-N4 178°; C3-N4-O5-C6 180°; N4-O5-C6-O7 -2°; O5-C6-C8-C9 -99°; C6-C8-C9-F10 -62°	0.06
3	C1-O2-C3-N4 178°; C3-N4-O5-C6 -177°; N4-O5-C6-O7 -2°; O5-C6-C8-C9 -82°; C6-C8-C9-F10 -175°	0.09
4	C1-O2-C3-N4 180°; C3-N4-O5-C6 -180°; N4-O5-C6-O7 -180°; O5-C6-C8-C9 180°; C6-C8-C9-F10 61°	0.11
5	C1-O2-C3-N4 -180°; C3-N4-O5-C6 -176°; N4-O5-C6-O7 -1°; O5-C6-C8-C9 -67°; C6-C8-C9-F10 72°	0.19

**N[C@H]1CC[C@@H]1O**

conformer	shape	ΔE (kcal/mol)
1	H7-N1-C2-C3 79°; C4-C5-O6-H15 -173°	0.00
2	H7-N1-C2-C3 -61°; C4-C5-O6-H15 174°	0.75
3	H7-N1-C2-C3 -44°; C4-C5-O6-H15 71°	4.77